Enthalpies of isomers, calculated (isolated molecules, 298.15 K, ±0.3 kcal/mol):

C7H12BN5O4S:

isomer: enthalpy above the lowest of these (kcal/mol)
C[C@H]1CCS[C@]1(N)N(B(O)O)C(=O)c1nnon1: 2.7
C[C@H]1CCS[C@@]1(N)N(B(O)O)C(=O)c1nnon1: 0.0

C4H4FN3:

C=Cc1nnc(F)[nH]1: 3.8
Cc1cnc(F)nn1: 1.2
Cc1nncnc1F: 0.0

C10H12O2S:

C=C[C@H](Oc1ccccc1)[S@](C)=O: 0.0
C=C[C@H](Oc1ccccc1)[S@@](C)=O: 0.0